**Computed bond lengths and angles of N[C@]1(/N=N/[C@@H]2CC[C@@H](C(F)(F)F)C2)CC[C@@H](S)C1 (isolated molecules, atoms numbered as in the SMILES, hydrogens last)**

{"bond": "N1-C2", "length_angstrom": 1.440}
{"bond": "C2-N3", "length_angstrom": 1.491}
{"bond": "N3=N4", "length_angstrom": 1.235}
{"bond": "N4-C5", "length_angstrom": 1.468}
{"bond": "C5-C6", "length_angstrom": 1.526}
{"bond": "C6-C7", "length_angstrom": 1.533}
{"bond": "C7-C8", "length_angstrom": 1.548}
{"bond": "C8-C9", "length_angstrom": 1.503}
{"bond": "C9-F10", "length_angstrom": 1.343}
{"bond": "C9-F11", "length_angstrom": 1.340}
{"bond": "C9-F12", "length_angstrom": 1.339}
{"bond": "C8-C13", "length_angstrom": 1.540}
{"bond": "C2-C14", "length_angstrom": 1.542}
{"bond": "C14-C15", "length_angstrom": 1.543}
{"bond": "C15-C16", "length_angstrom": 1.533}
{"bond": "C16-S17", "length_angstrom": 1.806}
{"bond": "C16-C18", "length_angstrom": 1.524}
{"bond": "C18-C2", "length_angstrom": 1.530}
{"bond": "C13-C5", "length_angstrom": 1.527}
{"bond": "N1-H19", "length_angstrom": 1.013}
{"bond": "N1-H20", "length_angstrom": 1.013}
{"bond": "C5-H21", "length_angstrom": 1.090}
{"bond": "C6-H22", "length_angstrom": 1.089}
{"bond": "C6-H23", "length_angstrom": 1.090}
{"bond": "C7-H24", "length_angstrom": 1.088}
{"bond": "C7-H25", "length_angstrom": 1.087}
{"bond": "C8-H26", "length_angstrom": 1.088}
{"bond": "C13-H27", "length_angstrom": 1.090}
{"bond": "C13-H28", "length_angstrom": 1.088}
{"bond": "C14-H29", "length_angstrom": 1.088}
{"bond": "C14-H30", "length_angstrom": 1.089}
{"bond": "C15-H31", "length_angstrom": 1.087}
{"bond": "C15-H32", "length_angstrom": 1.090}
{"bond": "C16-H33", "length_angstrom": 1.090}
{"bond": "S17-H34", "length_angstrom": 1.339}
{"bond": "C18-H35", "length_angstrom": 1.092}
{"bond": "C18-H36", "length_angstrom": 1.089}

{"angle": "N1-C2-N3", "value_degrees": 116.9}
{"angle": "N1-C2-C14", "value_degrees": 109.9}
{"angle": "N1-C2-C18", "value_degrees": 109.4}
{"angle": "N3-C2-C14", "value_degrees": 108.2}
{"angle": "N3-C2-C18", "value_degrees": 107.6}
{"angle": "C14-C2-C18", "value_degrees": 104.1}
{"angle": "C2-N3-N4", "value_degrees": 114.1}
{"angle": "N3-N4-C5", "value_degrees": 112.9}
{"angle": "N4-C5-C6", "value_degrees": 108.3}
{"angle": "N4-C5-C13", "value_degrees": 108.2}
{"angle": "C6-C5-C13", "value_degrees": 102.7}
{"angle": "C5-C6-C7", "value_degrees": 104.5}
{"angle": "C6-C7-C8", "value_degrees": 105.3}
{"angle": "C7-C8-C9", "value_degrees": 112.3}